# Isomers, computed (gas phase, 298.15 K)

## C9H13NO2 (±0.5 kcal/mol)

isomer                      relative enthalpy (kcal/mol)
CC(=O)O[C@@H](C#N)CC1CCC1   12.0
C=CC[C@@H](CCC#N)OC(C)=O    2.0
C=C(C)[C@@H](CCC#N)OC(C)=O  0.0

## C6H13BrN2O (±0.5 kcal/mol)

isomer              relative enthalpy (kcal/mol)
CN(C)CN(C)C(=O)CBr  2.0
CN(C)CC(=O)N(C)CBr  0.0

## C11H11N3O2 (±0.7 kcal/mol)

isomer                              relative enthalpy (kcal/mol)
CC(C)C#Cc1cnc([N+](=O)[O-])c2c1NC2  127.6
C[C@@H](/C=N/O)Oc1cccc2nnccc12      63.6
COC(=O)c1ccc(NN)c2cccnc12           15.5
CC(=O)Nc1cccc(Oc2cnc[nH]2)c1        0.0

## C17H16 (±0.3 kcal/mol)

isomer                        relative enthalpy (kcal/mol)
C=CC/C=C\c1cccc(-c2ccccc2)c1  0.7
C=CC/C=C/c1cccc(-c2ccccc2)c1  0.0

## C19H27NS (±0.3 kcal/mol)

isomer                                               relative enthalpy (kcal/mol)
c1ccc2c(c1)CCC[C@@H]2CS[C@@H]1CC[C@@H]2CCCN[C@H]21   2.9
c1ccc2c(c1)CCC[C@@H]2CS[C@@H]1CC[C@@H]2CCCN[C@@H]21  1.9
c1ccc2c(c1)CCC[C@@H]2CS[C@H]1CC[C@@H]2CCCN[C@@H]21   0.1
c1ccc2c(c1)CCC[C@@H]2CS[C@@H]1CC[C@H]2CCCN[C@H]21    0.0

## C8H13N2O3P (±0.6 kcal/mol)

isomer                                 relative enthalpy (kcal/mol)
C[P@@](C[N+](=O)[O-])[C@H](CO)n1cccc1  16.3
CO[C@@H](O)[P@](CNO)c1ccccn1           0.0